# Computed geometry and vibrations of COc1nnno1, C2H3N3O2 (isolated molecules, Å, at the energy minimum)

10
COc1nnno1
N -2.2545 -1.5742 0.1420
O -1.9849 -0.1572 0.1433
N -0.0956 -1.2796 -0.0145
H 1.6119 0.5458 -0.9974
C -0.6727 -0.1127 0.0464
O -0.1205 1.0681 0.0233
H 1.7385 0.5271 0.7759
C 1.3170 1.0461 -0.0799
H 1.6139 2.0868 -0.0899
N -1.1531 -2.1502 0.0509

Frequencies (harmonic, cm-1): 126, 156, 241, 331, 488, 673, 675, 738, 776, 996, 1028, 1058, 1139, 1190, 1232, 1423, 1448, 1473, 1500, 1508, 1642, 3075, 3164, 3200
Zero-point energy: 175 kJ/mol
Entropy at 298.15 K (vibrations below 60 cm^-1 counted as 60): 323.8 J/(mol K)
Rotational constants (GHz): 8.501, 2.236, 1.790